# Computed isomers (gas phase, 298.15 K)

## C12H18FNSi (±1 kJ/mol)

isomer: ΔH relative to the lowest isomer listed (kJ/mol)
C[Si](C)(C)[C@@H]1Cc2cnccc2[C@@H](F)C1: 0
C[Si](C)(C)[C@@H]1Cc2cnccc2[C@H](F)C1: 0

## C3H9BO5 (±0.8 kJ/mol)

OC[C@@H](O)[C@@H](O)B(O)O: 3
OC[C@@H](O)[C@H](O)B(O)O: 0

## C9H15N3O2S (±1 kJ/mol)

CN(C)[C@@H]1C[C@H](OCc2nnco2)CS1: 3
CN(C)[C@@H]1C[C@@H](OCc2nnco2)CS1: 0

## C13H22N4O2S (±1.3 kJ/mol)

ONc1cc(NNCC[C@@]23CCC[C@H]2CNCO3)cs1: 22
ONc1cc(NNCC[C@@]23CCC[C@@H]2CNCO3)cs1: 0

## C10H11NO (±0.9 kJ/mol)

C=C/C=N\c1ccc(OC)cc1: 13
C=C/C=N/c1ccc(OC)cc1: 0

## C12H13N3O5 (±4 kJ/mol)

C#CCC(=O)c1c(NC(OC)OC)cnnc1C(=O)O: 55
CC(=O)c1ccc(CC=O)cc1/C(=N\O)N(O)C(N)=O: 0